Conformers, calculated (gas phase, atoms numbered as in the SMILES, hydrogens last, ±0.4 kJ/mol):

O=C(O)[C@@H]1CS[C@@H]2C[C@H](CCO)SC[C@@H]2C1

conformer: shape | relative energy (kJ/mol)
1: O1-C2-O3-H17 0°; O1-C2-C4-C5 -21°; C8-C9-C10-C11 -174°; C9-C10-C11-O12 -52°; C10-C11-O12-H29 80° | 0.00
2: O1-C2-O3-H17 0°; O1-C2-C4-C5 -20°; C8-C9-C10-C11 -56°; C9-C10-C11-O12 -77°; C10-C11-O12-H29 56° | 3.10
3: O1-C2-O3-H17 1°; O1-C2-C4-C5 27°; C8-C9-C10-C11 -174°; C9-C10-C11-O12 -52°; C10-C11-O12-H29 80° | 3.64
4: O1-C2-O3-H17 -1°; O1-C2-C4-C5 111°; C8-C9-C10-C11 -57°; C9-C10-C11-O12 -78°; C10-C11-O12-H29 55° | 7.45
5: O1-C2-O3-H17 -1°; O1-C2-C4-C5 143°; C8-C9-C10-C11 -53°; C9-C10-C11-O12 75°; C10-C11-O12-H29 69° | 7.58

C=CO[C@@H](/C=C\COC)CC(C)=O

1: C1-C2-O3-C4 -1°; C2-O3-C4-C5 163°; O3-C4-C5-C6 -154°; C5-C6-C7-O8 -95°; C6-C7-O8-C9 -179° | 0.00
2: C1-C2-O3-C4 178°; C2-O3-C4-C5 68°; O3-C4-C5-C6 -133°; C5-C6-C7-O8 139°; C6-C7-O8-C9 177° | 7.50
3: C1-C2-O3-C4 2°; C2-O3-C4-C5 161°; O3-C4-C5-C6 -147°; C5-C6-C7-O8 -6°; C6-C7-O8-C9 -172° | 8.55
4: C1-C2-O3-C4 -4°; C2-O3-C4-C5 74°; O3-C4-C5-C6 47°; C5-C6-C7-O8 -131°; C6-C7-O8-C9 73° | 11.13
5: C1-C2-O3-C4 159°; C2-O3-C4-C5 164°; O3-C4-C5-C6 -135°; C5-C6-C7-O8 139°; C6-C7-O8-C9 176° | 12.56

c1cc(C[C@@H]2OCC[C@@H]3CCCCC[C@H]32)ns1

1: C2-C3-C4-C5 -68°; C3-C4-C5-O6 75°; C4 on C5 equatorial; C10 on C9 equatorial; C14 on C15 equatorial | 0.00
2: C2-C3-C4-C5 -66°; C3-C4-C5-O6 72°; C4 on C5 equatorial; C10 on C9 equatorial; C14 on C15 equatorial | 0.49
3: C2-C3-C4-C5 -68°; C3-C4-C5-O6 71°; C4 on C5 equatorial; C10 on C9 equatorial; C14 on C15 equatorial | 3.45

c1cc(C[C@@H]2OCC[C@H]3CCCCC[C@@H]32)ns1

1: C2-C3-C4-C5 -71°; C3-C4-C5-O6 64° | 0.00
2: C2-C3-C4-C5 76°; C3-C4-C5-O6 -71° | 2.20
3: C2-C3-C4-C5 -142°; C3-C4-C5-O6 178° | 3.74
4: C2-C3-C4-C5 66°; C3-C4-C5-O6 -179° | 4.33
5: C2-C3-C4-C5 72°; C3-C4-C5-O6 -64° | 5.77

C[S@@](=O)NC(=S)NCCl

1: C1-S2-N4-C5 176°; S2-N4-C5-S6 -147°; N4-C5-N7-C8 175°; C5-N7-C8-Cl9 -85°; hydrogen bond N7-H···O3 2.12 Å | 0.00
2: C1-S2-N4-C5 176°; S2-N4-C5-S6 -143°; N4-C5-N7-C8 -173°; C5-N7-C8-Cl9 89°; hydrogen bond N7-H···O3 2.08 Å | 0.75
3: C1-S2-N4-C5 84°; S2-N4-C5-S6 -9°; N4-C5-N7-C8 -5°; C5-N7-C8-Cl9 76° | 4.02
4: C1-S2-N4-C5 89°; S2-N4-C5-S6 -15°; N4-C5-N7-C8 1°; C5-N7-C8-Cl9 -74° | 5.26
5: C1-S2-N4-C5 93°; S2-N4-C5-S6 -21°; N4-C5-N7-C8 166°; C5-N7-C8-Cl9 -85° | 5.57

Cc1conc1C#C[C@]1(CCO)CC[C@@H](C(F)F)CC1

1: C8-C9-C10-C11 62°; C9-C10-C11-O12 81°; C10-C11-O12-H29 -178°; C14-C15-C16-F17 -59°; C8 on C9 equatorial; C10 on C9 axial; C16 on C15 equatorial | 0.00
2: C8-C9-C10-C11 60°; C9-C10-C11-O12 79°; C10-C11-O12-H29 179°; C14-C15-C16-F17 -176°; C8 on C9 axial; C10 on C9 equatorial; C16 on C15 axial | 1.35
3: C8-C9-C10-C11 59°; C9-C10-C11-O12 -173°; C10-C11-O12-H29 -64°; C14-C15-C16-F17 -177°; C8 on C9 axial; C10 on C9 equatorial; C16 on C15 axial | 1.67
4: C8-C9-C10-C11 -64°; C9-C10-C11-O12 172°; C10-C11-O12-H29 178°; C14-C15-C16-F17 -177°; C8 on C9 equatorial; C10 on C9 axial; C16 on C15 equatorial | 3.90
5: C8-C9-C10-C11 -78°; C9-C10-C11-O12 60°; C10-C11-O12-H29 178°; C14-C15-C16-F17 -178°; C8 on C9 equatorial; C10 on C9 axial; C16 on C15 equatorial | 7.33